Conformers, calculated (gas phase, atoms numbered as in the SMILES, hydrogens last, machine-learned potential, ±0.4 kJ/mol):

CC(=O)COc1cccc(F)c1

conformer: shape | relative energy (kJ/mol)
1: C1-C2-C4-O5 -24°; C2-C4-O5-C6 -74°; C4-O5-C6-C7 2° | 0.0
2: C1-C2-C4-O5 -25°; C2-C4-O5-C6 -74°; C4-O5-C6-C7 -178° | 0.8
3: C1-C2-C4-O5 -3°; C2-C4-O5-C6 180°; C4-O5-C6-C7 0° | 2.4
4: C1-C2-C4-O5 11°; C2-C4-O5-C6 -180°; C4-O5-C6-C7 -180° | 2.6
5: C1-C2-C4-O5 -180°; C2-C4-O5-C6 76°; C4-O5-C6-C7 179° | 8.5

CC(=O)COc1cccc(OC(C)=O)c1

1: C1-C2-C4-O5 27°; C2-C4-O5-C6 72°; C4-O5-C6-C7 -180°; C9-C10-O11-C12 -120°; C10-O11-C12-C13 -178° | 0.0
2: C1-C2-C4-O5 25°; C2-C4-O5-C6 72°; C4-O5-C6-C7 0°; C9-C10-O11-C12 -62°; C10-O11-C12-C13 179° | 0.4
3: C1-C2-C4-O5 -10°; C2-C4-O5-C6 179°; C4-O5-C6-C7 -179°; C9-C10-O11-C12 120°; C10-O11-C12-C13 179° | 2.2
4: C1-C2-C4-O5 10°; C2-C4-O5-C6 180°; C4-O5-C6-C7 -179°; C9-C10-O11-C12 62°; C10-O11-C12-C13 -179° | 3.5

CC(=O)COc1cccc(S)c1

1: C1-C2-C4-O5 -28°; C2-C4-O5-C6 -72°; C4-O5-C6-C7 -180°; C9-C10-S11-H21 -176° | 0.0
2: C1-C2-C4-O5 26°; C2-C4-O5-C6 73°; C4-O5-C6-C7 0°; C9-C10-S11-H21 0° | 0.0
3: C1-C2-C4-O5 25°; C2-C4-O5-C6 73°; C4-O5-C6-C7 -1°; C9-C10-S11-H21 -180° | 0.0

CC(=O)COc1cccc([N+](=O)[O-])c1

1: C1-C2-C4-O5 28°; C2-C4-O5-C6 72°; C4-O5-C6-C7 -1°; C9-C10-N11-O12 179° | 0.0
2: C1-C2-C4-O5 2°; C2-C4-O5-C6 -179°; C4-O5-C6-C7 179°; C9-C10-N11-O12 -180° | 0.5
3: C1-C2-C4-O5 3°; C2-C4-O5-C6 -178°; C4-O5-C6-C7 -1°; C9-C10-N11-O12 0° | 1.9
4: C1-C2-C4-O5 -177°; C2-C4-O5-C6 72°; C4-O5-C6-C7 -176°; C9-C10-N11-O12 3° | 2.3

CC(=O)NCOc1cccc(C#N)c1

1: C1-C2-N4-C5 -179°; C2-N4-C5-O6 -120°; N4-C5-O6-C7 74°; C5-O6-C7-C8 5° | 0.0
2: C1-C2-N4-C5 177°; C2-N4-C5-O6 -118°; N4-C5-O6-C7 76°; C5-O6-C7-C8 4° | 0.1
3: C1-C2-N4-C5 -177°; C2-N4-C5-O6 88°; N4-C5-O6-C7 71°; C5-O6-C7-C8 -174° | 8.4
4: C1-C2-N4-C5 15°; C2-N4-C5-O6 75°; N4-C5-O6-C7 180°; C5-O6-C7-C8 180° | 13.5
5: C1-C2-N4-C5 11°; C2-N4-C5-O6 73°; N4-C5-O6-C7 71°; C5-O6-C7-C8 -173° | 14.2

CC(=O)NCOc1cccc(C(=O)O)c1

1: C1-C2-N4-C5 179°; C2-N4-C5-O6 120°; N4-C5-O6-C7 -74°; C5-O6-C7-C8 -5°; C10-C11-C12-O13 -179° | 0.0
2: C1-C2-N4-C5 -179°; C2-N4-C5-O6 -124°; N4-C5-O6-C7 72°; C5-O6-C7-C8 -176°; C10-C11-C12-O13 176° | 4.3
3: C1-C2-N4-C5 12°; C2-N4-C5-O6 72°; N4-C5-O6-C7 72°; C5-O6-C7-C8 -176°; C10-C11-C12-O13 178° | 8.6
4: C1-C2-N4-C5 11°; C2-N4-C5-O6 73°; N4-C5-O6-C7 73°; C5-O6-C7-C8 -176°; C10-C11-C12-O13 -1° | 10.7
5: C1-C2-N4-C5 -16°; C2-N4-C5-O6 -74°; N4-C5-O6-C7 -179°; C5-O6-C7-C8 -179°; C10-C11-C12-O13 0° | 11.0